Enthalpies of isomers, computed (gas phase, 298.15 K, machine-learned potential, ±0.3 kcal/mol):

C8H12O3S

isomer: ΔH relative to the lowest isomer listed (kcal/mol)
- C#CC[C@@H](C)OC(=O)C[S@](C)=O: 0.0
- C#CC[C@@H](C)OC(=O)C[S@@](C)=O: 0.6

C21H38N2O

- N[C@@H]1C[C@@H](C[C@H](CC2CCCC2)C[C@@H]2CC[C@@H]3CCC[C@H]32)OCN1: 0.7
- N[C@@H]1C[C@@H](C[C@@H](CC2CCCC2)C[C@@H]2CC[C@@H]3CCC[C@H]32)OCN1: 0.5
- N[C@@H]1C[C@@H](C[C@@H](CC2CCCC2)C[C@H]2CC[C@H]3CCC[C@@H]32)OCN1: 0.0